# Calculated conformers (gas phase, atoms numbered as in the SMILES, hydrogens last, ±0.1 kcal/mol)

## C[C@H](NCc1nonc1Br)[C@@H]1CCC[C@H](OC(F)(F)F)CC1

{"conformer": "1", "shape": "C1-C2-N3-C4 78°; C2-N3-C4-C5 80°; N3-C4-C5-N6 -110°; C1-C2-C11-C12 -48°; C14-C15-O16-C17 102°", "relative_energy_kcal_per_mol": 0.00}
{"conformer": "2", "shape": "C1-C2-N3-C4 65°; C2-N3-C4-C5 -94°; N3-C4-C5-N6 124°; C1-C2-C11-C12 61°; C14-C15-O16-C17 131°", "relative_energy_kcal_per_mol": 0.89}
{"conformer": "3", "shape": "C1-C2-N3-C4 65°; C2-N3-C4-C5 -94°; N3-C4-C5-N6 123°; C1-C2-C11-C12 -162°; C14-C15-O16-C17 130°", "relative_energy_kcal_per_mol": 1.25}
{"conformer": "4", "shape": "C1-C2-N3-C4 73°; C2-N3-C4-C5 74°; N3-C4-C5-N6 80°; C1-C2-C11-C12 -160°; C14-C15-O16-C17 122°", "relative_energy_kcal_per_mol": 1.55}
{"conformer": "5", "shape": "C1-C2-N3-C4 60°; C2-N3-C4-C5 -88°; N3-C4-C5-N6 -28°; C1-C2-C11-C12 -46°; C14-C15-O16-C17 124°", "relative_energy_kcal_per_mol": 1.80}

## C[C@](NN)(C1CC1)[C@@H](c1[nH]nc(C(F)(F)F)c1F)n1ccnn1

{"conformer": "1", "shape": "C1-C2-N3-N4 -159°; C2-N3-N4-H28 -155°; C1-C2-C5-C6 -26°; C1-C2-C8-C9 70°; C2-C8-C9-N10 87°; hydrogen bond N10-H···N23 2.15 Å", "relative_energy_kcal_per_mol": 0.00}
{"conformer": "2", "shape": "C1-C2-N3-N4 64°; C2-N3-N4-H28 -142°; C1-C2-C5-C6 81°; C1-C2-C8-C9 52°; C2-C8-C9-N10 -108°", "relative_energy_kcal_per_mol": 0.42}
{"conformer": "3", "shape": "C1-C2-N3-N4 41°; C2-N3-N4-H28 -34°; C1-C2-C5-C6 31°; C1-C2-C8-C9 44°; C2-C8-C9-N10 84°; hydrogen bond N10-H···N23 2.15 Å", "relative_energy_kcal_per_mol": 0.83}
{"conformer": "4", "shape": "C1-C2-N3-N4 -64°; C2-N3-N4-H28 -53°; C1-C2-C5-C6 -45°; C1-C2-C8-C9 45°; C2-C8-C9-N10 87°; hydrogen bond N10-H···N23 2.14 Å", "relative_energy_kcal_per_mol": 3.63}
{"conformer": "5", "shape": "C1-C2-N3-N4 -176°; C2-N3-N4-H28 -152°; C1-C2-C5-C6 -38°; C1-C2-C8-C9 -65°; C2-C8-C9-N10 -170°", "relative_energy_kcal_per_mol": 4.52}